# Calculated conformers (isolated molecules, atoms numbered as in the SMILES, hydrogens last, machine-learned potential, ±0.4 kJ/mol)

## CN(c1ccc(/C=N/O)nn1)[C@@H]1CCCCc2occc21

conformer	shape	ΔE (kJ/mol)
1	C1-N2-C3-C4 4°; C5-C6-C7-N8 1°; C7-N8-O9-H28 -180°; C1-N2-C12-C13 93°	0.00
2	C1-N2-C3-C4 -176°; C5-C6-C7-N8 1°; C7-N8-O9-H28 -179°; C1-N2-C12-C13 93°	5.56
3	C1-N2-C3-C4 -4°; C5-C6-C7-N8 0°; C7-N8-O9-H28 -180°; C1-N2-C12-C13 74°	5.72
4	C1-N2-C3-C4 165°; C5-C6-C7-N8 1°; C7-N8-O9-H28 180°; C1-N2-C12-C13 51°	7.84
5	C1-N2-C3-C4 -170°; C5-C6-C7-N8 0°; C7-N8-O9-H28 -180°; C1-N2-C12-C13 76°	9.67

## CN(c1ccc(/C=N\O)nn1)[C@@H]1CCCCc2occc21

conformer	shape	ΔE (kJ/mol)
1	C1-N2-C3-C4 14°; C5-C6-C7-N8 2°; C7-N8-O9-H28 -180°; C1-N2-C12-C13 69°	0.00
2	C1-N2-C3-C4 176°; C5-C6-C7-N8 -179°; C7-N8-O9-H28 0°; C1-N2-C12-C13 56°; hydrogen bond O9-H···N10 1.74 Å	2.56
3	C1-N2-C3-C4 15°; C5-C6-C7-N8 1°; C7-N8-O9-H28 180°; C1-N2-C12-C13 67°	3.79
4	C1-N2-C3-C4 162°; C5-C6-C7-N8 2°; C7-N8-O9-H28 180°; C1-N2-C12-C13 47°	4.73
5	C1-N2-C3-C4 -170°; C5-C6-C7-N8 -1°; C7-N8-O9-H28 -180°; C1-N2-C12-C13 83°	12.72